Heart cut from silicon, H44Si38, heated, 1.5 ps at each temperature, calculated

| temperature (K) | bonds left from before heating | pieces | outcome |
| --- | --- | --- | --- |
| 300 | 100% | 1 | holds its shape |
| 700 | 100% | 1 | holds its shape |
| 1100 | 100% | 1 | holds its shape |
| 1600 | 100% | 1 | holds its shape |
| 2200 | 100% | 1 | holds its shape |

* * *

House cut from zinc oxide, Zn15O15, heated, 1.5 ps at each temperature

| temperature (K) | bonds left from before heating | pieces | outcome |
| --- | --- | --- | --- |
| 300 | 93% | 1 | bends but holds |
| 700 | 84% | 1 | rearranges |
| 1100 | 80% | 1 | rearranges |
| 1600 | 73% | 2 | loses a piece |
| 2200 | 68% | 1 | loses its order |

Pieces at the end of 1600 K: Zn14O15 and Zn

* * *

Rocket cut from silicon carbide, C16H40Si17, heated, 1.5 ps at each temperature

| temperature (K) | bonds left from before heating | pieces | outcome |
| --- | --- | --- | --- |
| 300 | 100% | 1 | holds its shape |
| 700 | 100% | 1 | holds its shape |
| 1100 | 100% | 1 | holds its shape |
| 1600 | 100% | 1 | holds its shape |
| 2200 | 100% | 1 | holds its shape |

* * *

Snowman cut from silicon, H36Si31, heated, 1.5 ps at each temperature

temperature (K)  bonds left from before heating  pieces  outcome
300              100%                            1       holds its shape
700              100%                            1       holds its shape
1100             100%                            1       holds its shape
1600             100%                            1       holds its shape
2200             100%                            1       holds its shape

* * *

Starfish cut from different solids and heated, 1.5 ps at each temperature

| cut from | atoms | 300 K | 700 K | 1100 K | 1600 K | 2200 K |
| --- | --- | --- | --- | --- | --- | --- |
| magnesium oxide | Mg21O21 | loses its shape without heat | loses its shape without heat | loses its shape without heat | loses its shape without heat | loses its shape without heat |
| silicon carbide | C7H20Si7 | holds its shape | holds its shape | holds its shape | holds its shape | holds its shape |
| copper | Cu46 | loses its shape without heat | loses its shape without heat | loses its shape without heat | loses its shape without heat | loses its shape without heat |
| lithium fluoride | Li17F17 | bends but holds | bends but holds | loses its order | loses its order | loses its order |
| germanium | Ge21H26 | holds its shape | holds its shape | holds its shape | holds its shape | holds its shape |
| potassium bromide | K20Br20 | loses its shape without heat | loses its shape without heat | loses its shape without heat | loses its shape without heat | loses its shape without heat |
| zinc sulfide | Zn13S13 | loses its shape without heat | loses its shape without heat | loses its shape without heat | loses its shape without heat | loses its shape without heat |
| gold | Au50 | loses its shape without heat | loses its shape without heat | loses its shape without heat | loses its shape without heat | loses its shape without heat |
| diamond | C26H28 | holds its shape | holds its shape | holds its shape | holds its shape | holds its shape |
| silver | Ag46 | loses its shape without heat | loses its shape without heat | loses its shape without heat | loses its shape without heat | loses its shape without heat |
| zinc oxide | Zn10O10 | loses its shape without heat | loses its shape without heat | loses its shape without heat | loses its shape without heat | loses its shape without heat |
| gallium nitride | Ga10N10 | bends but holds | bends but holds | bends but holds | loses a piece | loses a piece |
| cubic boron nitride | B12H28N12 | holds its shape | holds its shape | holds its shape | holds its shape | holds its shape |
| table salt | Na20Cl20 | loses its shape without heat | loses its shape without heat | loses its shape without heat | loses its shape without heat | loses its shape without heat |
| silicon | H22Si17 | holds its shape | holds its shape | holds its shape | holds its shape | holds its shape |
| silver chloride | Ag20Cl20 | loses its shape without heat | loses its shape without heat | loses its shape without heat | loses its shape without heat | loses its shape without heat |

* * *

Table cut from different solids and heated, 1.5 ps at each temperature

cut from,atoms,300 K,700 K,1100 K,1600 K,2200 K
lithium fluoride,Li22F22,loses its shape without heat,loses its shape without heat,loses its shape without heat,loses its shape without heat,loses its shape without heat
silver,Ag42,loses its shape without heat,loses its shape without heat,loses its shape without heat,loses its shape without heat,loses its shape without heat
table salt,Na19Cl19,loses its shape without heat,loses its shape without heat,loses its shape without heat,loses its shape without heat,loses its shape without heat
table salt,Na13Cl13,loses its shape without heat,loses its shape without heat,loses its shape without heat,loses its shape without heat,loses its shape without heat
calcium oxide,Ca16O16,loses its shape without heat,loses its shape without heat,loses its shape without heat,loses its shape without heat,loses its shape without heat
silver,Ag28,loses its shape without heat,loses its shape without heat,loses its shape without heat,loses its shape without heat,loses its shape without heat
gold,Au30,loses its shape without heat,loses its shape without heat,loses its shape without heat,loses its shape without heat,loses its shape without heat
table salt,Na18Cl18,loses its shape without heat,loses its shape without heat,loses its shape without heat,loses its shape without heat,loses its shape without heat
calcium oxide,Ca20O20,loses its shape without heat,loses its shape without heat,loses its shape without heat,loses its shape without heat,loses its shape without heat
calcium oxide,Ca12O12,loses its shape without heat,loses its shape without heat,loses its shape without heat,loses its shape without heat,loses its shape without heat
gold,Au32,loses its shape without heat,loses its shape without heat,loses its shape without heat,loses its shape without heat,loses its shape without heat
silver,Ag42,loses its shape without heat,loses its shape without heat,loses its shape without heat,loses its shape without heat,loses its shape without heat
potassium bromide,K14Br14,loses its shape without heat,loses its shape without heat,loses its shape without heat,loses its shape without heat,loses its shape without heat
copper,Cu38,loses its shape without heat,loses its shape without heat,loses its shape without heat,loses its shape without heat,loses its shape without heat
calcium oxide,Ca19O19,loses its shape without heat,loses its shape without heat,loses its shape without heat,loses its shape without heat,loses its shape without heat
potassium bromide,K15Br15,loses its shape without heat,loses its shape without heat,loses its shape without heat,loses its shape without heat,loses its shape without heat
silver,Ag44,bends but holds,bends but holds,rearranges,loses its order,loses its order
silver,Ag42,loses its shape without heat,loses its shape without heat,loses its shape without heat,loses its shape without heat,loses its shape without heat
table salt,Na16Cl16,loses its shape without heat,loses its shape without heat,loses its shape without heat,loses its shape without heat,loses its shape without heat
lithium fluoride,Li15F15,loses its shape without heat,loses its shape without heat,loses its shape without heat,loses its shape without heat,loses its shape without heat
copper,Cu32,loses its shape without heat,loses its shape without heat,loses its shape without heat,loses its shape without heat,loses its shape without heat
lithium fluoride,Li12F12,loses its shape without heat,loses its shape without heat,loses its shape without heat,loses its shape without heat,loses its shape without heat
copper,Cu44,loses its shape without heat,loses its shape without heat,loses its shape without heat,loses its shape without heat,loses its shape without heat
gold,Au56,loses its shape without heat,loses its shape without heat,loses its shape without heat,loses its shape without heat,loses its shape without heat